**Enthalpies of isomers of C17H21NO5 (computed, gas phase, 298.15 K, ±1.4 kJ/mol)**

| isomer | relative enthalpy (kJ/mol) |
| --- | --- |
| C=CO[C@@H](c1cccc(C(=O)OC)n1)[C@@H]1OCO[C@H](C)[C@H]1C=C | 0 |
| C=CO[C@@H](c1cccc(C(=O)OC)n1)[C@@H]1OCO[C@H](C)[C@@H]1C=C | 3 |
| C=CO[C@@H](c1cccc(C(=O)OC)n1)[C@H]1OCO[C@@H](C)[C@H]1C=C | 6 |
| C=CO[C@@H](c1cccc(C(=O)OC)n1)[C@@H]1OCO[C@@H](C)[C@@H]1C=C | 16 |